# Enthalpies of isomers, computed (isolated molecules, 298.15 K)

## C10H17NO2 (±1 kJ/mol)

{"isomer": "O/N=C/[C@@]12CCCC[C@@H]1CCCO2", "delta_h_relative_to_the_lowest_isomer_listed_kj_per_mol": 0}
{"isomer": "O/N=C/[C@@]12CCCC[C@H]1CCCO2", "delta_h_relative_to_the_lowest_isomer_listed_kj_per_mol": 2}
{"isomer": "O/N=C\\[C@@]12CCCC[C@H]1CCCO2", "delta_h_relative_to_the_lowest_isomer_listed_kj_per_mol": 10}
{"isomer": "O/N=C\\[C@@]12CCCC[C@@H]1CCCO2", "delta_h_relative_to_the_lowest_isomer_listed_kj_per_mol": 24}

## C11H21N5O2S (±3 kJ/mol)

{"isomer": "CC[C@@H]1CCC[C@@](O)([C@@H](O)NCc2nnsn2)[C@@H]1N", "delta_h_relative_to_the_lowest_isomer_listed_kj_per_mol": 0}
{"isomer": "CN(C(=O)c1nnon1)C(C)(C)CSCC(C)(C)N", "delta_h_relative_to_the_lowest_isomer_listed_kj_per_mol": 186}
{"isomer": "CO[C@@H](CN[C@@]1(S)C[C@@](C)(CN)CN1)c1cnon1", "delta_h_relative_to_the_lowest_isomer_listed_kj_per_mol": 235}

## C3H7BrN2 (±1.2 kJ/mol)

{"isomer": "N=C(Br)CCN", "delta_h_relative_to_the_lowest_isomer_listed_kj_per_mol": 0}
{"isomer": "NC/N=C/CBr", "delta_h_relative_to_the_lowest_isomer_listed_kj_per_mol": 35}
{"isomer": "NC/C=N/CBr", "delta_h_relative_to_the_lowest_isomer_listed_kj_per_mol": 47}

## C10H21NO (±0.9 kJ/mol)

{"isomer": "CC(C)(C)[C@@H]1CCC[C@H](NO)C1", "delta_h_relative_to_the_lowest_isomer_listed_kj_per_mol": 0}
{"isomer": "CC(C)(C)[C@@H]1CCC[C@@H](NO)C1", "delta_h_relative_to_the_lowest_isomer_listed_kj_per_mol": 4}